Calculated bond dissociation enthalpies of CC#CC(C=O)C=COC(F)(F)F (isolated molecules, 298.15 K, from a machine-learned potential, ±0.6 kcal/mol):

bond,radicals formed,bond dissociation enthalpy (kcal/mol)
C-F,CC#CC(C=O)C=CO[C](F)F + [F],128.0
C-C,[CH3] + [C]#CC(C=O)C=COC(F)(F)F,126.8
C-H,CC#CC([C]=COC(F)(F)F)C=O + [H],113.5
C-H,CC#CC(C=O)C=[C]OC(F)(F)F + [H],113.3
C-O,[CH]=CC(C#CC)C=O + [O]C(F)(F)F,109.6
C-C,[C]#CC + O=C[CH]C=COC(F)(F)F,101.0
C-H,[CH2]C#CC(C=O)C=COC(F)(F)F + [H],91.9
C-H,CC#CC([C]=O)C=COC(F)(F)F + [H],90.7
C-C,CC#C[CH]C=O + [CH]=COC(F)(F)F,84.1
C-O,CC#CC(C=O)C=C[O] + F[C](F)F,78.6
C-H,CC#C[C](C=O)C=COC(F)(F)F + [H],69.9
C-C,CC#C[CH]C=COC(F)(F)F + [CH]=O,59.0